# Reaction energies, computed (isolated molecules, 298.15 K, from a machine-learned potential, ±3 kJ/mol)

| reaction | type | reaction enthalpy (kJ/mol) | ΔG (kJ/mol) | log10 K |
| --- | --- | --- | --- | --- |
| O=[N+]([O-])c1ccc(C(CO)CO)cc1 + ClCl (chlorine) = O=[N+]([O-])c1ccc(C(CO)C(O)Cl)cc1 + Cl (hydrogen chloride) | chlorination of a saturated carbon | -144.4 | -139.2 | 24.4 |
| C=C(C1CO1)S(C)=O + ClCl (chlorine) = C=C(S(C)=O)C1(Cl)CO1 + Cl (hydrogen chloride) | chlorination of a saturated carbon | -119.4 | -116.4 | 20.4 |
| CC(=O)c1ccc(C(F)(F)F)cc1 + CN (methylamine) = CN=C(C)c1ccc(C(F)(F)F)cc1 + O (water) | imine formation with methylamine | -2.5 | 2.7 | -0.5 |
| C=CC(O)CC(=O)C[Si](C)(C)C + CO (methanol) = C=CC(O)CC(O)(C[Si](C)(C)C)OC | addition of methanol to the carbonyl group | -16.6 | 39.5 | -6.9 |